# Bonds broken and formed (computed, isolated molecules, 298.15 K, bond dissociation enthalpies in kcal/mol, ±0.5 kcal/mol)

O=C1CC(S)CCN1S + hydrogen chloride, Cl -> O=C1CC(Cl)CCN1S + hydrogen sulfide, S
Broken: C-S in O=C1CC(S)CCN1S 73.9, Cl-H in hydrogen chloride, Cl 103.0
Formed: C-Cl in O=C1CC(Cl)CCN1S 84.5, S-H in hydrogen sulfide, S 90.9
ΔH = 176.9 - 175.4 = 1.5 kcal/mol

CC(=O)c1cscc1Cc1ccccc1 + chloromethane, CCl -> CCc1cscc1C(C)=O + chlorobenzene, Clc1ccccc1
Broken: C-C in CC(=O)c1cscc1Cc1ccccc1 92.3, C-Cl in chloromethane, CCl 83.6
Formed: C-C in CCc1cscc1C(C)=O 78.6, C-Cl in chlorobenzene, Clc1ccccc1 96.9
ΔH = 175.9 - 175.5 = 0.4 kcal/mol

COC(=O)C=CC=C=O + water, O -> O=C=CO + C=CC(=O)OC
Broken: C-C in COC(=O)C=CC=C=O 111.8, O-H in water, O 118.6
Formed: C-O in O=C=CO 87.1, C-H in C=CC(=O)OC 112.3
ΔH = 230.4 - 199.4 = 31.0 kcal/mol

CC(=O)Oc1cc(CN)n[nH]1 + hydrogen peroxide, OO -> peracetic acid, CC(=O)OO + NCc1cc(O)[nH]n1
Broken: O-C in CC(=O)Oc1cc(CN)n[nH]1 105.1, O-O in hydrogen peroxide, OO 50.1
Formed: O-O in peracetic acid, CC(=O)OO 45.8, C-O in NCc1cc(O)[nH]n1 115.4
ΔH = 155.2 - 161.2 = -6.0 kcal/mol